## Computed reaction enthalpies from bond strengths (gas phase, 298.15 K, bond dissociation enthalpies in kJ/mol, ±2 kJ/mol)

CC(=NO)[Si](C)(C)C + CCl → C + C[Si](C)(C)C(CCl)=NO: ΔH -4 kJ/mol
  broken: H-C in CC(=NO)[Si](C)(C)C 371, C-Cl in CCl 350
  formed: H-C in C 438, C-Cl in C[Si](C)(C)C(CCl)=NO 287